Calculated tautomers (gas phase, 298.15 K, from a machine-learned potential, ±0.5 kcal/mol)

tautomer A: tautomer B | ΔH (A to B) (kcal/mol) | ΔG (A to B) (kcal/mol)
CC(O)=NC1=NN=C(N(C)C)C1: CC(=O)Nc1cc(N(C)C)n[nH]1 | -13.7 | -14.3
C=C(O)Nc1cc(N(C)C)[nH]n1: CC(=O)Nc1cc(N(C)C)n[nH]1 | -24.8 | -24.8
CC(O)=Nc1cc(N(C)C)n[nH]1: CC(=O)Nc1cc(N(C)C)n[nH]1 | -10.5 | -11.0
C=C(O)NC1=NN=C(N(C)C)C1: CC(=O)Nc1cc(N(C)C)n[nH]1 | -31.4 | -31.9
CC(C)C(Br)C=C(O)O: CC(C)C(Br)CC(=O)O | -23.2 | -23.3
CCC(=O)C(=O)C1=CCC(=N)CC1: CCC(=O)C(O)c1ccc(N)cc1 | -21.5 | -21.1
CCC(O)C(=O)C1C=CC(=N)C=C1: CCC(=O)C(O)c1ccc(N)cc1 | -27.8 | -28.6
CCC(=O)C(O)=C1C=CC(N)=CC1: CCC(=O)C(O)c1ccc(N)cc1 | -24.4 | -25.1
CCC(=O)C(O)=C1C=CC(=N)CC1: CCC(=O)C(O)c1ccc(N)cc1 | -20.7 | -21.6
CN(C)c1c[nH]c(=O)[nH]1: CN(C)c1c[nH]c(O)n1 | 6.4 | 6.7
CN(C)c1cnc(O)[nH]1: CN(C)c1c[nH]c(O)n1 | -3.1 | -3.0